# Reaction enthalpies from bond strengths, computed (gas phase, 298.15 K, bond dissociation enthalpies in kcal/mol, machine-learned potential, ±0.5 kcal/mol)

OCc1cc(S)ccn1 + Cl -> OCCl + Sc1ccncc1
Broken: C-C in OCc1cc(S)ccn1 97.8, Cl-H in Cl 103.0
Formed: C-Cl in OCCl 83.2, C-H in Sc1ccncc1 107.3
ΔH = 200.8 - 190.5 = 10.3 kcal/mol